Bond strengths (computed, isolated molecules, 298.15 K, ±0.6 kcal/mol)

O=Cc1ccc(C(F)F)cc1

| bond | radicals formed | bond dissociation enthalpy (kcal/mol) |
| --- | --- | --- |
| C-C | formyl radical ([CH]=O) + FC(F)c1cc[c]cc1 | 98.5 |
| C-C | O=Cc1cc[c]cc1 + F[CH]F | 105.2 |
| C-F | O=Cc1ccc([CH]F)cc1 + fluorine atom ([F]) | 105.7 |
| C-H | O=[C]c1ccc(C(F)F)cc1 + hydrogen atom ([H]) | 91.1 |
| C-H | O=Cc1[c]cc(C(F)F)cc1 + hydrogen atom ([H]) | 115.3 |
| C-H | O=Cc1c[c]c(C(F)F)cc1 + hydrogen atom ([H]) | 113.6 |
| C-H | O=Cc1ccc([C](F)F)cc1 + hydrogen atom ([H]) | 91.5 |

C#Cc1cccc(NC(=O)CCC)c1

| bond | radicals formed | bond dissociation enthalpy (kcal/mol) |
| --- | --- | --- |
| C-C | [C]#C + CCCC(=O)Nc1c[c]ccc1 | 139.6 |
| C-N | C#Cc1c[c]ccc1 + CCCC([NH])=O | 110.3 |
| C-N | C#Cc1cccc([NH])c1 + CCC[C]=O | 83.9 |
| C-C | C#Cc1cccc(N[C]=O)c1 + [CH2]CC | 87.9 |
| C-C | C#Cc1cccc(NC([CH2])=O)c1 + ethyl radical ([CH2]C) | 85.4 |
| C-C | C#Cc1cccc(NC(=O)C[CH2])c1 + methyl radical ([CH3]) | 90.1 |
| C-H | [C]#Cc1cccc(NC(=O)CCC)c1 + hydrogen atom ([H]) | 130.6 |
| C-H | C#Cc1[c]ccc(NC(=O)CCC)c1 + hydrogen atom ([H]) | 114.7 |
| C-H | C#Cc1c[c]cc(NC(=O)CCC)c1 + hydrogen atom ([H]) | 112.9 |
| C-H | C#Cc1cc[c]c(NC(=O)CCC)c1 + hydrogen atom ([H]) | 113.6 |
| N-H | C#Cc1cccc([N]C(=O)CCC)c1 + hydrogen atom ([H]) | 97.1 |
| C-H | C#Cc1cccc(NC(=O)[CH]CC)c1 + hydrogen atom ([H]) | 93.7 |
| C-H | C#Cc1cccc(NC(=O)C[CH]C)c1 + hydrogen atom ([H]) | 98.3 |
| C-H | C#Cc1cccc(NC(=O)CC[CH2])c1 + hydrogen atom ([H]) | 101.9 |
| C-H | C#Cc1[c]c(NC(=O)CCC)ccc1 + hydrogen atom ([H]) | 114.3 |

N#CCc1ccc(C(N)=O)cc1

| bond | radicals formed | bond dissociation enthalpy (kcal/mol) |
| --- | --- | --- |
| C-C | [C]#N + [CH2]c1ccc(C(N)=O)cc1 | 106.1 |
| C-C | [CH2]C#N + NC(=O)c1cc[c]cc1 | 94.6 |
| C-C | N#CCc1cc[c]cc1 + N[C]=O | 100.1 |
| C-N | N#CCc1ccc([C]=O)cc1 + amino radical ([NH2]) | 97.6 |
| C-H | N#C[CH]c1ccc(C(N)=O)cc1 + hydrogen atom ([H]) | 81.5 |
| C-H | N#CCc1[c]cc(C(N)=O)cc1 + hydrogen atom ([H]) | 113.3 |
| C-H | N#CCc1c[c]c(C(N)=O)cc1 + hydrogen atom ([H]) | 110.2 |
| N-H | N#CCc1ccc(C([NH])=O)cc1 + hydrogen atom ([H]) | 110.6 |

C#CC(N)C(=O)NCN(C)C

| bond | radicals formed | bond dissociation enthalpy (kcal/mol) |
| --- | --- | --- |
| C-C | [C]#C + CN(C)CNC(=O)[CH]N | 105.5 |
| C-N | C#C[CH]C(=O)NCN(C)C + amino radical ([NH2]) | 71.5 |
| C-C | C#C[CH]N + CN(C)CN[C]=O | 68.9 |
| C-N | C#CC(N)[C]=O + CN(C)C[NH] | 99.7 |
| C-N | C#CC(N)C([NH])=O + [CH2]N(C)C | 92.4 |
| C-N | C#CC(N)C(=O)N[CH2] + C[N]C | 75.9 |
| C-N | C#CC(N)C(=O)NC[N]C + methyl radical ([CH3]) | 80.9 |
| C-H | [C]#CC(N)C(=O)NCN(C)C + hydrogen atom ([H]) | 133.5 |
| C-H | C#C[C](N)C(=O)NCN(C)C + hydrogen atom ([H]) | 72.1 |
| N-H | C#CC([NH])C(=O)NCN(C)C + hydrogen atom ([H]) | 101.7 |
| N-H | C#CC(N)C(=O)[N]CN(C)C + hydrogen atom ([H]) | 110.0 |
| C-H | C#CC(N)C(=O)N[CH]N(C)C + hydrogen atom ([H]) | 92.6 |
| C-H | C#CC(N)C(=O)NCN([CH2])C + hydrogen atom ([H]) | 92.5 |

CC(C)c1cccc(C=CCC=O)c1

| bond | radicals formed | bond dissociation enthalpy (kcal/mol) |
| --- | --- | --- |
| C-C | methyl radical ([CH3]) + C[CH]c1cccc(C=CCC=O)c1 | 76.5 |
| C-C | isopropyl radical (C[CH]C) + O=CCC=Cc1c[c]ccc1 | 100.6 |
| C-C | CC(C)c1c[c]ccc1 + [CH]=CCC=O | 116.4 |
| C-C | [CH]=Cc1cccc(C(C)C)c1 + [CH2]C=O | 93.4 |
| C-C | [CH2]C=Cc1cccc(C(C)C)c1 + formyl radical ([CH]=O) | 63.8 |
| C-H | [CH2]C(C)c1cccc(C=CCC=O)c1 + hydrogen atom ([H]) | 101.4 |
| C-H | C[C](C)c1cccc(C=CCC=O)c1 + hydrogen atom ([H]) | 86.8 |
| C-H | CC(C)c1[c]ccc(C=CCC=O)c1 + hydrogen atom ([H]) | 112.1 |
| C-H | CC(C)c1c[c]cc(C=CCC=O)c1 + hydrogen atom ([H]) | 112.3 |
| C-H | CC(C)c1cc[c]c(C=CCC=O)c1 + hydrogen atom ([H]) | 112.9 |
| C-H | CC(C)c1cccc([C]=CCC=O)c1 + hydrogen atom ([H]) | 104.1 |
| C-H | CC(C)c1cccc(C=[C]CC=O)c1 + hydrogen atom ([H]) | 108.8 |
| C-H | CC(C)c1cccc(C=C[CH]C=O)c1 + hydrogen atom ([H]) | 75.3 |
| C-H | CC(C)c1cccc(C=CC[C]=O)c1 + hydrogen atom ([H]) | 88.8 |
| C-H | CC(C)c1[c]c(C=CCC=O)ccc1 + hydrogen atom ([H]) | 111.2 |

C=CCOC(=O)c1cc(OC(F)(F)F)c[nH]1

| bond | radicals formed | bond dissociation enthalpy (kcal/mol) |
| --- | --- | --- |
| C-C | vinyl radical ([CH]=C) + [CH2]OC(=O)c1cc(OC(F)(F)F)c[nH]1 | 99.3 |
| C-O | allyl radical ([CH2]C=C) + [O]C(=O)c1cc(OC(F)(F)F)c[nH]1 | 76.5 |
| C-O | C=CC[O] + O=[C]c1cc(OC(F)(F)F)c[nH]1 | 101.3 |
| C-C | C=CCO[C]=O + FC(F)(F)Oc1c[c][nH]c1 | 117.8 |
| C-O | C=CCOC(=O)c1c[c]c[nH]1 + [O]C(F)(F)F | 114.1 |
| C-O | C=CCOC(=O)c1cc([O])c[nH]1 + F[C](F)F | 77.3 |
| C-F | C=CCOC(=O)c1cc(O[C](F)F)c[nH]1 + fluorine atom ([F]) | 128.1 |
| C-H | [CH]=CCOC(=O)c1cc(OC(F)(F)F)c[nH]1 + hydrogen atom ([H]) | 112.1 |
| C-H | C=[C]COC(=O)c1cc(OC(F)(F)F)c[nH]1 + hydrogen atom ([H]) | 109.3 |
| C-H | C=C[CH]OC(=O)c1cc(OC(F)(F)F)c[nH]1 + hydrogen atom ([H]) | 83.1 |
| C-H | C=CCOC(=O)c1[c]c(OC(F)(F)F)c[nH]1 + hydrogen atom ([H]) | 122.1 |
| C-H | C=CCOC(=O)c1cc(OC(F)(F)F)[c][nH]1 + hydrogen atom ([H]) | 121.9 |
| N-H | C=CCOC(=O)C1=CC(OC(F)(F)F)=C[N]1 + hydrogen atom ([H]) | 97.9 |